Distorted molecules: calculated positions (Å), relaxed positions (Å), forces (kJ/mol/Å, ±0.9) and work on the way back, half of force times distance (kJ/mol); atoms in the order of the SMILES, hydrogens last

## O=[N+]([O-])/C(=C\C1CC1)C1CC1

| atom | x (Å) | y (Å) | z (Å) | x0 (Å) | y0 (Å) | z0 (Å) | Fx (kJ/mol/Å) | Fy (kJ/mol/Å) | Fz (kJ/mol/Å) | work (kJ/mol) |
| --- | --- | --- | --- | --- | --- | --- | --- | --- | --- | --- |
| O1 | -1.028 | -2.166 | -0.584 | -0.949 | -2.119 | -0.558 | 115.6 | 206.7 | -25.2 | 9.1 |
| N2 | -0.832 | -1.009 | -1.115 | -0.832 | -1.024 | -1.085 | 229.1 | -483.9 | 675.0 | 13.8 |
| O3 | -1.435 | -0.676 | -2.010 | -1.466 | -0.634 | -2.057 | -339.7 | 304.6 | -609.2 | 26.0 |
| C4 | 0.166 | -0.103 | -0.508 | 0.166 | -0.090 | -0.537 | 83.8 | 131.7 | 132.6 | -1.1 |
| C5 | 0.092 | 0.307 | 0.827 | 0.085 | 0.261 | 0.745 | -334.2 | -495.3 | -507.6 | 33.4 |
| C6 | -0.967 | -0.246 | 1.700 | -0.936 | -0.189 | 1.721 | 45.9 | 306.6 | -18.1 | 9.3 |
| C7 | -2.401 | -0.126 | 1.351 | -2.397 | -0.159 | 1.385 | -55.0 | -112.1 | 130.5 | 4.0 |
| C8 | -1.785 | 0.844 | 2.377 | -1.831 | 0.842 | 2.354 | -106.4 | -53.2 | -75.9 | 3.4 |
| C9 | 1.157 | 0.367 | -1.559 | 1.144 | 0.354 | -1.549 | 4.6 | -188.0 | 146.3 | 1.9 |
| C10 | 2.297 | -0.646 | -1.925 | 2.273 | -0.579 | -1.912 | -59.4 | 187.2 | 32.8 | 7.2 |
| C11 | 2.540 | 0.681 | -1.194 | 2.548 | 0.678 | -1.136 | 116.7 | -86.4 | 294.3 | 9.1 |
| H12 | 0.799 | 0.947 | 1.052 | 0.836 | 0.959 | 1.093 | 312.1 | 303.5 | 171.8 | 11.1 |
| H13 | -0.652 | -0.937 | 2.402 | -0.615 | -0.996 | 2.367 | 39.2 | -164.7 | 83.9 | 4.1 |
| H14 | -2.733 | 0.224 | 0.388 | -2.683 | 0.203 | 0.408 | 21.9 | 15.2 | -3.3 | 0.4 |
| H15 | -2.997 | -0.978 | 1.751 | -3.013 | -0.955 | 1.772 | 30.6 | 94.3 | -37.6 | 0.4 |
| H16 | -2.063 | 0.759 | 3.407 | -2.066 | 0.734 | 3.401 | -4.1 | -29.1 | 26.8 | 0.3 |
| H17 | -1.729 | 1.864 | 2.050 | -1.731 | 1.860 | 2.008 | 34.8 | 19.4 | -25.3 | 0.5 |
| H18 | 0.756 | 0.933 | -2.331 | 0.722 | 0.925 | -2.363 | -77.6 | 61.4 | -134.7 | 3.2 |
| H19 | 2.574 | -0.631 | -2.975 | 2.570 | -0.621 | -2.947 | -1.3 | -42.5 | 30.8 | 0.2 |
| H20 | 2.366 | -1.538 | -1.314 | 2.329 | -1.514 | -1.373 | -4.8 | 3.7 | -37.0 | 1.2 |
| H21 | 2.793 | 0.595 | -0.055 | 2.808 | 0.571 | -0.094 | -37.8 | 9.6 | -223.1 | 4.0 |
| H22 | 3.095 | 1.473 | -1.663 | 3.034 | 1.494 | -1.646 | -14.0 | 11.3 | -27.9 | 0.3 |

Sum of the work: 141.7 kJ/mol. Energy above the relaxed shape: 139.5 kJ/mol

## CO/C=C/c1cccc(C(=O)O)c1

| atom | x (Å) | y (Å) | z (Å) | x0 (Å) | y0 (Å) | z0 (Å) | Fx (kJ/mol/Å) | Fy (kJ/mol/Å) | Fz (kJ/mol/Å) | work (kJ/mol) |
| --- | --- | --- | --- | --- | --- | --- | --- | --- | --- | --- |
| C1 | -2.746 | -1.831 | -2.454 | -2.934 | -1.894 | -2.477 | -2232.5 | -92.4 | 337.0 | 208.9 |
| O2 | -1.719 | -1.828 | -2.846 | -1.604 | -1.931 | -2.959 | 2534.1 | -53.5 | -889.1 | 198.7 |
| C3 | -0.534 | -1.408 | -2.197 | -0.667 | -1.386 | -2.156 | -519.6 | 153.3 | 287.9 | 42.1 |
| C4 | -0.728 | -0.713 | -1.042 | -0.856 | -0.800 | -0.966 | -248.2 | -130.5 | 189.7 | 28.8 |
| C5 | 0.281 | -0.244 | -0.034 | 0.231 | -0.233 | -0.162 | -180.4 | 10.1 | -253.2 | 20.8 |
| C6 | 1.620 | -0.464 | -0.256 | 1.575 | -0.594 | -0.325 | 190.1 | -544.9 | -252.1 | 39.8 |
| C7 | 2.687 | -0.247 | 0.520 | 2.572 | -0.014 | 0.447 | -250.4 | 638.2 | 315.5 | 77.2 |
| C8 | 2.268 | 0.937 | 1.408 | 2.255 | 0.929 | 1.418 | 215.1 | -243.1 | -72.4 | -0.8 |
| C9 | 0.962 | 1.258 | 1.578 | 0.921 | 1.282 | 1.605 | -19.6 | 186.2 | 215.8 | 5.5 |
| C10 | 0.528 | 2.350 | 2.603 | 0.508 | 2.270 | 2.630 | -75.8 | -226.4 | -282.9 | 6.0 |
| O11 | -0.604 | 2.693 | 2.702 | -0.629 | 2.610 | 2.841 | -161.6 | 51.5 | 39.9 | 2.7 |
| O12 | 1.507 | 2.798 | 3.269 | 1.548 | 2.771 | 3.329 | 181.5 | 378.6 | 517.6 | 14.1 |
| C13 | -0.063 | 0.645 | 0.923 | -0.077 | 0.705 | 0.823 | -343.0 | 35.0 | 58.4 | 0.5 |
| H14 | -3.437 | -2.433 | -3.189 | -3.541 | -2.391 | -3.225 | 35.1 | 105.2 | -28.0 | 0.9 |
| H15 | -3.092 | -2.499 | -1.792 | -3.014 | -2.420 | -1.525 | -50.2 | -190.0 | 450.5 | 50.7 |
| H16 | -3.236 | -0.915 | -2.447 | -3.272 | -0.865 | -2.351 | -150.7 | 212.3 | 91.1 | 12.4 |
| H17 | 0.228 | -1.489 | -2.839 | 0.310 | -1.466 | -2.612 | 284.6 | -40.0 | -170.8 | -8.2 |
| H18 | -2.001 | -0.741 | -0.584 | -1.854 | -0.689 | -0.564 | 405.6 | 20.9 | -147.1 | 28.9 |
| H19 | 1.966 | -1.310 | -0.935 | 1.845 | -1.351 | -1.049 | -135.8 | 107.6 | -18.6 | 7.1 |
| H20 | 3.681 | -0.422 | 0.262 | 3.600 | -0.312 | 0.301 | 122.1 | -59.3 | -9.0 | -8.4 |
| H21 | 2.948 | 1.532 | 1.967 | 3.024 | 1.377 | 2.028 | 77.8 | 4.8 | 32.6 | 3.6 |
| H22 | 1.169 | 3.494 | 4.084 | 1.162 | 3.394 | 3.958 | 96.9 | -272.8 | -348.0 | 35.2 |
| H23 | -1.170 | 0.918 | 1.185 | -1.102 | 1.006 | 0.992 | 224.9 | -50.6 | -64.6 | 11.7 |

Sum of the work: 778.2 kJ/mol. Energy above the relaxed shape: 722.3 kJ/mol

## C=C[C@H](CC(=O)O)C[C@@H](C)C=C

| atom | x (Å) | y (Å) | z (Å) | x0 (Å) | y0 (Å) | z0 (Å) | Fx (kJ/mol/Å) | Fy (kJ/mol/Å) | Fz (kJ/mol/Å) | work (kJ/mol) |
| --- | --- | --- | --- | --- | --- | --- | --- | --- | --- | --- |
| C1 | 0.560 | -1.868 | -2.381 | 0.566 | -1.837 | -2.361 | 98.5 | 87.7 | -20.5 | 1.4 |
| C2 | -0.039 | -1.765 | -1.201 | -0.071 | -1.765 | -1.194 | -137.2 | -48.3 | -3.7 | 2.2 |
| C3 | 0.351 | -0.934 | -0.016 | 0.365 | -0.917 | -0.036 | 72.6 | 191.3 | -163.6 | 3.8 |
| C4 | 0.654 | -1.818 | 1.115 | 0.677 | -1.818 | 1.156 | 217.9 | -70.8 | 238.8 | 7.4 |
| C5 | 1.363 | -1.089 | 2.326 | 1.351 | -1.102 | 2.293 | -151.9 | -113.7 | -316.6 | 6.9 |
| O6 | 1.872 | -0.020 | 2.172 | 1.882 | -0.023 | 2.239 | 61.6 | 54.7 | 111.0 | 3.9 |
| O7 | 1.314 | -1.855 | 3.410 | 1.327 | -1.837 | 3.423 | 161.6 | 177.1 | 207.9 | 4.0 |
| C8 | -0.749 | 0.127 | 0.364 | -0.722 | 0.101 | 0.334 | 107.7 | -95.2 | -117.1 | 4.4 |
| C9 | -1.050 | 1.124 | -0.751 | -1.045 | 1.115 | -0.759 | -3.1 | -74.7 | 15.4 | 0.3 |
| C10 | -2.312 | 1.861 | -0.394 | -2.325 | 1.879 | -0.411 | -90.2 | 120.4 | -106.0 | 2.6 |
| C11 | 0.033 | 2.089 | -1.023 | 0.055 | 2.101 | -1.039 | 166.6 | 81.9 | 74.7 | 1.7 |
| C12 | 1.155 | 2.310 | -0.283 | 1.148 | 2.315 | -0.305 | -54.8 | 118.1 | -199.3 | 2.7 |
| H13 | 1.453 | -1.243 | -2.540 | 1.462 | -1.257 | -2.543 | -31.1 | -46.8 | -17.0 | 0.2 |
| H14 | 0.200 | -2.476 | -3.211 | 0.209 | -2.468 | -3.161 | 4.5 | 13.2 | 40.4 | 1.1 |
| H15 | -0.968 | -2.336 | -1.095 | -0.974 | -2.351 | -1.045 | 14.6 | 3.4 | 23.0 | 0.5 |
| H16 | 1.274 | -0.358 | -0.330 | 1.275 | -0.387 | -0.316 | -79.8 | -63.1 | 50.4 | 1.2 |
| H17 | 1.380 | -2.648 | 0.882 | 1.352 | -2.625 | 0.859 | -72.7 | 68.4 | -8.7 | 1.9 |
| H18 | -0.205 | -2.282 | 1.550 | -0.224 | -2.301 | 1.537 | -77.4 | -44.8 | 4.0 | 1.1 |
| H19 | 1.837 | -1.307 | 4.097 | 1.810 | -1.329 | 4.087 | -110.6 | -135.1 | -114.0 | 3.5 |
| H20 | -0.424 | 0.662 | 1.248 | -0.435 | 0.630 | 1.244 | -16.2 | -1.6 | 28.6 | 0.1 |
| H21 | -1.640 | -0.454 | 0.534 | -1.637 | -0.453 | 0.568 | -51.1 | -4.7 | 45.5 | 0.7 |
| H22 | -1.216 | 0.592 | -1.700 | -1.232 | 0.565 | -1.687 | -8.6 | -11.3 | 26.5 | 0.4 |
| H23 | -2.219 | 2.408 | 0.537 | -2.202 | 2.409 | 0.534 | 14.0 | 8.9 | 17.1 | 0.1 |
| H24 | -2.573 | 2.605 | -1.196 | -2.565 | 2.615 | -1.178 | 25.7 | -50.2 | 70.1 | 0.5 |
| H25 | -3.176 | 1.213 | -0.315 | -3.171 | 1.197 | -0.316 | -6.3 | -31.3 | 6.0 | 0.2 |
| H26 | -0.148 | 2.714 | -1.888 | -0.106 | 2.720 | -1.917 | 11.0 | 9.0 | -8.8 | 0.4 |
| H27 | 1.882 | 3.107 | -0.605 | 1.852 | 3.085 | -0.589 | -88.2 | -93.3 | 40.8 | 2.7 |
| H28 | 1.395 | 1.748 | 0.577 | 1.380 | 1.740 | 0.581 | 22.8 | -49.2 | 75.6 | 0.2 |

Sum of the work: 56.1 kJ/mol. Energy above the relaxed shape: 57.8 kJ/mol

## O=C[C@H](S)/C=C\C(F)F

| atom | x (Å) | y (Å) | z (Å) | x0 (Å) | y0 (Å) | z0 (Å) | Fx (kJ/mol/Å) | Fy (kJ/mol/Å) | Fz (kJ/mol/Å) | work (kJ/mol) |
| --- | --- | --- | --- | --- | --- | --- | --- | --- | --- | --- |
| O1 | -1.224 | 0.156 | -2.711 | -1.217 | 0.184 | -2.807 | 198.9 | 151.4 | -30.6 | 4.3 |
| C2 | -0.119 | 0.594 | -2.371 | -0.158 | 0.532 | -2.351 | -451.7 | -434.7 | 424.7 | 26.5 |
| C3 | 0.349 | 0.331 | -0.829 | 0.254 | 0.318 | -0.910 | -347.5 | -282.9 | -222.2 | 27.3 |
| S4 | 1.741 | -0.890 | -0.957 | 1.685 | -0.823 | -0.960 | 91.4 | 289.0 | 139.3 | 6.9 |
| C5 | -0.940 | -0.088 | 0.027 | -0.866 | -0.161 | -0.042 | 84.3 | -56.4 | -132.1 | 9.7 |
| C6 | -0.967 | -0.266 | 1.346 | -0.841 | -0.249 | 1.288 | 903.5 | 449.8 | -599.4 | 78.1 |
| C7 | 0.287 | 0.143 | 2.105 | 0.340 | 0.083 | 2.144 | -14.2 | -627.5 | 72.3 | 19.9 |
| F8 | -0.099 | 0.129 | 3.408 | -0.057 | 0.197 | 3.437 | 12.5 | 97.9 | 84.8 | 4.8 |
| F9 | 0.865 | 1.207 | 1.745 | 0.889 | 1.281 | 1.789 | 96.4 | 391.0 | -61.3 | 14.3 |
| H10 | 0.640 | 0.860 | -2.965 | 0.613 | 1.007 | -2.978 | 261.3 | 153.9 | -269.3 | 9.5 |
| H11 | 0.594 | 1.280 | -0.616 | 0.694 | 1.242 | -0.536 | 195.1 | 286.9 | 158.5 | 10.6 |
| H12 | 1.069 | -1.832 | -1.446 | 0.995 | -1.874 | -1.421 | -157.7 | -178.8 | -99.0 | 8.4 |
| H13 | -1.802 | -0.363 | -0.580 | -1.761 | -0.458 | -0.573 | 23.9 | 14.0 | 2.1 | -0.2 |
| H14 | -1.624 | -0.556 | 1.899 | -1.703 | -0.620 | 1.825 | -758.4 | -326.1 | 545.2 | 20.2 |
| H15 | 1.122 | -0.658 | 2.063 | 1.134 | -0.661 | 2.097 | -137.6 | 72.6 | -13.0 | -1.2 |

Sum of the work: 239.3 kJ/mol. Energy above the relaxed shape: 232.9 kJ/mol

## C=C/C=C\[C@H]1C[C@@H]1c1cccs1

| atom | x (Å) | y (Å) | z (Å) | x0 (Å) | y0 (Å) | z0 (Å) | Fx (kJ/mol/Å) | Fy (kJ/mol/Å) | Fz (kJ/mol/Å) | work (kJ/mol) |
| --- | --- | --- | --- | --- | --- | --- | --- | --- | --- | --- |
| C1 | 4.084 | -0.765 | -1.745 | 4.084 | -0.765 | -1.745 | -1.8 | 20.6 | -2.7 | 0.0 |
| C2 | 2.791 | -0.697 | -1.404 | 2.791 | -0.697 | -1.404 | 158.3 | 9.0 | -46.6 | 0.0 |
| C3 | 2.021 | -1.854 | -0.981 | 2.021 | -1.854 | -0.981 | 752.3 | 97.5 | -231.1 | 0.0 |
| C4 | 0.862 | -1.572 | -0.707 | 0.728 | -1.855 | -0.617 | -850.5 | -854.5 | 396.8 | 195.8 |
| C5 | -0.172 | -0.694 | -0.570 | -0.172 | -0.694 | -0.570 | -107.7 | 412.5 | -47.0 | 0.0 |
| C6 | -1.647 | -0.899 | -0.813 | -1.647 | -0.899 | -0.813 | 17.5 | -24.7 | -4.6 | 0.0 |
| C7 | -1.169 | -0.599 | 0.573 | -1.169 | -0.599 | 0.573 | 15.5 | -22.6 | 0.5 | 0.0 |
| C8 | -1.460 | 0.716 | 1.178 | -1.460 | 0.716 | 1.178 | 8.4 | 5.2 | 2.4 | 0.0 |
| C9 | -2.567 | 1.503 | 1.023 | -2.567 | 1.503 | 1.023 | -0.9 | 0.1 | -0.1 | 0.0 |
| C10 | -2.507 | 2.708 | 1.778 | -2.507 | 2.708 | 1.778 | 1.7 | -1.4 | 0.7 | 0.0 |
| C11 | -1.350 | 2.816 | 2.494 | -1.350 | 2.816 | 2.494 | -0.6 | -3.7 | -2.4 | 0.0 |
| S12 | -0.332 | 1.460 | 2.249 | -0.332 | 1.460 | 2.249 | -1.1 | 0.6 | 1.7 | 0.0 |
| H13 | 4.619 | -1.705 | -1.718 | 4.619 | -1.705 | -1.718 | -0.2 | -0.9 | 0.0 | 0.0 |
| H14 | 4.633 | 0.113 | -2.052 | 4.633 | 0.113 | -2.052 | 3.7 | -1.1 | -1.1 | 0.0 |
| H15 | 2.291 | 0.263 | -1.440 | 2.291 | 0.263 | -1.440 | -2.4 | -0.2 | 1.1 | 0.0 |
| H16 | 2.556 | -2.797 | -0.963 | 2.556 | -2.797 | -0.963 | -50.3 | -0.1 | 15.3 | 0.0 |
| H17 | 0.284 | -2.799 | -0.319 | 0.284 | -2.799 | -0.319 | 115.6 | 282.4 | -83.3 | 0.0 |
| H18 | 0.224 | 0.255 | -0.899 | 0.224 | 0.255 | -0.899 | -72.9 | 90.6 | 5.0 | 0.0 |
| H19 | -2.172 | -0.118 | -1.344 | -2.172 | -0.118 | -1.344 | 9.2 | -0.5 | -1.3 | 0.0 |
| H20 | -1.979 | -1.904 | -1.024 | -1.979 | -1.904 | -1.024 | 4.5 | -5.4 | 4.1 | 0.0 |
| H21 | -1.147 | -1.436 | 1.260 | -1.147 | -1.436 | 1.260 | 2.7 | -4.4 | -5.8 | 0.0 |
| H22 | -3.399 | 1.220 | 0.397 | -3.399 | 1.220 | 0.397 | -1.4 | 0.0 | -1.4 | 0.0 |
| H23 | -3.285 | 3.456 | 1.791 | -3.285 | 3.456 | 1.791 | -0.3 | -0.1 | -0.5 | 0.0 |
| H24 | -1.043 | 3.613 | 3.148 | -1.043 | 3.613 | 3.148 | 0.7 | 1.2 | 0.3 | 0.0 |

Sum of the work: 195.8 kJ/mol. Energy above the relaxed shape: 238.5 kJ/mol